# Bonds broken and formed, computed (isolated molecules, 298.15 K, bond dissociation enthalpies in kJ/mol, ±2 kJ/mol)

Nc1cc([N+](=O)[O-])[nH]n1 + BrBr → NBr + O=[N+]([O-])c1cc(Br)n[nH]1; broken N-C in Nc1cc([N+](=O)[O-])[nH]n1 464, Br-Br in BrBr 192; formed N-Br in NBr 218, C-Br in O=[N+]([O-])c1cc(Br)n[nH]1 353; ΔH 656 - 571 = 85 kJ/mol